Computed proton affinities (isolated molecules, 298.15 K, from a machine-learned potential, ±3 kJ/mol)

C=Cc1ccc2cccc(C#N)c2c1:

| ion formed | atom | proton affinity (kJ/mol) |
| --- | --- | --- |
| C=Cc1ccc2cccc(C#[NH+])c2c1 | N | 829.4 |

C=Cc1ccc2cccc(C(C)=O)c2c1:

| ion formed | atom | proton affinity (kJ/mol) |
| --- | --- | --- |
| C=Cc1ccc2cccc(C(C)=[OH+])c2c1 | O | 881.7 |

C=Cc1ccc2cccc(C(N)=O)c2c1:

| ion formed | atom | proton affinity (kJ/mol) |
| --- | --- | --- |
| C=Cc1ccc2cccc(C(N)=[OH+])c2c1 | O | 906.5 |

C=Cc1ccc2cccc(N(C)C)c2c1:

| ion formed | atom | proton affinity (kJ/mol) |
| --- | --- | --- |
| C=Cc1ccc2cccc([NH+](C)C)c2c1 | N | 950.2 |

C=Cc1ccc2cccc(N)c2c1:

| ion formed | atom | proton affinity (kJ/mol) |
| --- | --- | --- |
| C=Cc1ccc2cccc([NH3+])c2c1 | N | 893.3 |

C=Cc1ccc2cccc(NC(C)=O)c2c1:

| ion formed | atom | proton affinity (kJ/mol) |
| --- | --- | --- |
| C=Cc1ccc2cccc(NC(C)=[OH+])c2c1 | O | 914.4 |

C=Cc1ccc2cccc(O)c2c1:

| ion formed | atom | proton affinity (kJ/mol) |
| --- | --- | --- |
| C=Cc1ccc2cccc([OH2+])c2c1 | O | 755.7 |

C=Cc1ccc2cccc(OC(C)=O)c2c1:

| ion formed | atom | proton affinity (kJ/mol) |
| --- | --- | --- |
| C=Cc1ccc2cccc(OC(C)=[OH+])c2c1 | O | 850.3 |
| C=Cc1ccc2cccc([OH+]C(C)=O)c2c1 | O | 774.5 |

C=Cc1ccc2cccc(OC)c2c1:

| ion formed | atom | proton affinity (kJ/mol) |
| --- | --- | --- |
| C=Cc1ccc2cccc([OH+]C)c2c1 | O | 793.6 |